# Reaction thermochemistry (calculated, isolated molecules, 298.15 K, machine-learned potential, ±3 kJ/mol)

reaction: type | ΔH (kJ/mol) | ΔG (kJ/mol)
O=C(S)COC(F)(F)F + C (methane) → CC(=O)S + COC(F)(F)F: exchange of groups with methane | -1 | -14
CCC(F)c1ccco1 + O[N+](=O)[O-] (nitric acid) → CCC(F)c1occc1[N+](=O)[O-] + O (water): nitration of the aromatic ring with nitric acid | -110 | -103